Bond lengths and angles, calculated (isolated molecules, atoms numbered as in the SMILES, hydrogens last)

COC(=O)CNCS(C)(=O)=O:

bond: length (Å)
C1-O2: 1.434
O2-C3: 1.328
C3=O4: 1.208
C3-C5: 1.513
C5-N6: 1.449
N6-C7: 1.432
C7-S8: 1.806
S8-C9: 1.765
S8=O10: 1.435
S8=O11: 1.440
C1-H12: 1.086
C1-H13: 1.083
C1-H14: 1.086
C5-H15: 1.087
C5-H16: 1.092
N6-H17: 1.011
C7-H18: 1.092
C7-H19: 1.089
C9-H20: 1.088
C9-H21: 1.087
C9-H22: 1.087

angle: value (degrees)
C1-O2-C3: 114.7
O2-C3-O4: 124.4
O2-C3-C5: 111.7
O4-C3-C5: 123.8
C3-C5-N6: 113.1
C5-N6-C7: 117.2
N6-C7-S8: 118.6
C7-S8-C9: 104.9
C7-S8-O10: 106.7
C7-S8-O11: 107.9
C9-S8-O10: 108.6
C9-S8-O11: 108.0
O10-S8-O11: 119.8

CCc1c(NS(=O)(=O)c2cnon2)ccc([C@@H](C)CO)c1C(=O)O:

bond: length (Å)
C1-C2: 1.530
C2-C3: 1.508
C3:C4: 1.400
C4-N5: 1.428
N5-S6: 1.627
S6=O7: 1.419
S6=O8: 1.421
S6-C9: 1.767
C9:C10: 1.418
C10:N11: 1.301
N11:O12: 1.371
O12:N13: 1.361
C4:C14: 1.390
C14:C15: 1.386
C15:C16: 1.393
C16-C17: 1.512
C17-C18: 1.524
C17-C19: 1.533
C19-O20: 1.417
C16:C21: 1.402
C21-C22: 1.495
C22=O23: 1.204
C22-O24: 1.348
C21:C3: 1.401
N13:C9: 1.302
C1-H25: 1.088
C1-H26: 1.089
C1-H27: 1.091
C2-H28: 1.092
C2-H29: 1.088
N5-H30: 1.010
C10-H31: 1.075
C14-H32: 1.079
C15-H33: 1.080
C17-H34: 1.092
C18-H35: 1.088
C18-H36: 1.090
C18-H37: 1.089
C19-H38: 1.091
C19-H39: 1.091
O20-H40: 0.959
O24-H41: 0.967

angle: value (degrees)
C1-C2-C3: 112.6
C2-C3-C4: 120.5
C2-C3-C21: 122.0
C4-C3-C21: 117.4
C3-C4-N5: 119.6
C3-C4-C14: 121.1
N5-C4-C14: 119.3
C4-N5-S6: 121.8
N5-S6-O7: 106.0
N5-S6-O8: 109.7
N5-S6-C9: 105.0
O7-S6-O8: 122.3
O7-S6-C9: 108.8
O8-S6-C9: 103.8

C=C[C@@H](CO)OC(C)=O:

bond: length (Å)
C1=C2: 1.330
C2-C3: 1.496
C3-C4: 1.533
C4-O5: 1.406
C3-O6: 1.445
O6-C7: 1.336
C7-C8: 1.498
C7=O9: 1.209
C1-H10: 1.080
C1-H11: 1.079
C2-H12: 1.083
C3-H13: 1.092
C4-H14: 1.089
C4-H15: 1.096
O5-H16: 0.964
C8-H17: 1.088
C8-H18: 1.084
C8-H19: 1.088

angle: value (degrees)
C1-C2-C3: 126.1
C2-C3-C4: 111.1
C2-C3-O6: 107.0
C4-C3-O6: 112.2
C3-C4-O5: 114.2
C3-O6-C7: 117.9
O6-C7-C8: 111.2
O6-C7-O9: 124.2
C8-C7-O9: 124.7

NC(=O)CNC(=O)OC[N+](=O)[O-]:

bond: length (Å)
N1-C2: 1.353
C2=O3: 1.215
C2-C4: 1.526
C4-N5: 1.444
N5-C6: 1.343
C6=O7: 1.204
C6-O8: 1.381
O8-C9: 1.378
C9-N10: 1.518
N10=O11: 1.219
N10-O12: 1.215
N1-H13: 1.004
N1-H14: 1.005
C4-H15: 1.088
C4-H16: 1.086
N5-H17: 1.004
C9-H18: 1.083
C9-H19: 1.085

angle: value (degrees)
N1-C2-O3: 123.8
N1-C2-C4: 116.9
O3-C2-C4: 119.3
C2-C4-N5: 116.0
C4-N5-C6: 121.1
N5-C6-O7: 127.3
N5-C6-O8: 109.5
O7-C6-O8: 123.2
C6-O8-C9: 113.2
O8-C9-N10: 110.3
C9-N10-O11: 118.6
C9-N10-O12: 115.0
O11-N10-O12: 126.4

N#CC[C@@H]1COC(=O)[C@H]1CC#N:

bond: length (Å)
N1#C2: 1.156
C2-C3: 1.463
C3-C4: 1.531
C4-C5: 1.529
C5-O6: 1.435
O6-C7: 1.351
C7=O8: 1.194
C7-C9: 1.521
C9-C10: 1.525
C10-C11: 1.462
C11#N12: 1.156
C9-C4: 1.526
C3-H13: 1.090
C3-H14: 1.089
C4-H15: 1.093
C5-H16: 1.086
C5-H17: 1.091
C9-H18: 1.095
C10-H19: 1.088
C10-H20: 1.090

angle: value (degrees)
N1-C2-C3: 177.1
C2-C3-C4: 111.5
C3-C4-C5: 113.2
C3-C4-C9: 116.4
C5-C4-C9: 101.2
C4-C5-O6: 105.7
C5-O6-C7: 110.2
O6-C7-O8: 123.3
O6-C7-C9: 109.7
O8-C7-C9: 127.1
C7-C9-C10: 109.9
C7-C9-C4: 102.6
C10-C9-C4: 117.3
C9-C10-C11: 111.6

CN[C@@H]1CC[C@@H]2[C@@H](C#N)C[C@H](C)[C@]2(C(F)(F)F)C1:

bond: length (Å)
C1-N2: 1.457
N2-C3: 1.460
C3-C4: 1.521
C4-C5: 1.525
C5-C6: 1.526
C6-C7: 1.550
C7-C8: 1.461
C8#N9: 1.157
C7-C10: 1.546
C10-C11: 1.534
C11-C12: 1.521
C11-C13: 1.551
C13-C14: 1.522
C14-F15: 1.342
C14-F16: 1.341
C14-F17: 1.340
C13-C18: 1.536
C18-C3: 1.529
C13-C6: 1.544
C1-H19: 1.088
C1-H20: 1.097
C1-H21: 1.088
N2-H22: 1.012
C3-H23: 1.098
C4-H24: 1.094
C4-H25: 1.092
C5-H26: 1.092
C5-H27: 1.090
C6-H28: 1.092
C7-H29: 1.090
C10-H30: 1.090
C10-H31: 1.088
C11-H32: 1.092
C12-H33: 1.090
C12-H34: 1.087
C12-H35: 1.090
C18-H36: 1.089
C18-H37: 1.093

angle: value (degrees)
C1-N2-C3: 113.7
N2-C3-C4: 109.0
N2-C3-C18: 108.9
C4-C3-C18: 110.1
C3-C4-C5: 112.1
C4-C5-C6: 112.4
C5-C6-C7: 112.7
C5-C6-C13: 115.3
C7-C6-C13: 103.5
C6-C7-C8: 111.0
C6-C7-C10: 106.5
C8-C7-C10: 113.5
C7-C8-N9: 179.1
C7-C10-C11: 106.1